Deprotonation enthalpy by substituent, calculated (isolated molecules, 298.15 K, machine-learned potential, ±0.5 kcal/mol):

substituent      molecule                     product                          deprotonation enthalpy (kcal/mol)
nitro            C#CCS(=O)(=O)NC[N+](=O)[O-]  C#C[CH-]S(=O)(=O)NC[N+](=O)[O-]  342.1
acetamido        C#CCS(=O)(=O)NCNC(C)=O       C#C[CH-]S(=O)(=O)NCNC(C)=O       344.3
hydroxy          C#CCS(=O)(=O)NCO             C#C[CH-]S(=O)(=O)NCO             345.1
hydroxymethyl    C#CCS(=O)(=O)NCCO            C#C[CH-]S(=O)(=O)NCCO            345.2
formyl           C#CCS(=O)(=O)NCC=O           C#C[CH-]S(=O)(=O)NCC=O           345.3
chloro           C#CCS(=O)(=O)NCCl            C#C[CH-]S(=O)(=O)NCCl            346.4
methylthio       C#CCS(=O)(=O)NCSC            C#C[CH-]S(=O)(=O)NCSC            346.6
acetoxy          C#CCS(=O)(=O)NCOC(C)=O       C#C[CH-]S(=O)(=O)NCOC(C)=O       347.2
methoxycarbonyl  C#CCS(=O)(=O)NCC(=O)OC       C#C[CH-]S(=O)(=O)NCC(=O)OC       347.5
vinyl            C#CCS(=O)(=O)NCC=C           C#C[CH-]S(=O)(=O)NCC=C           348.6
aminomethyl      C#CCS(=O)(=O)NCCN            C#C[CH-]S(=O)(=O)NCCN            349.0
isopropyl        C#CCS(=O)(=O)NCC(C)C         C#C[CH-]S(=O)(=O)NCC(C)C         349.7